## Computed conformers (gas phase, atoms numbered as in the SMILES, hydrogens last, ±0.1 kcal/mol)

### O=C(/C=C/C1CC1)Cc1ccc(F)cc1

conformer	shape	energy above the lowest (kcal/mol)
1	O1-C2-C3-C4 -176°; C3-C4-C5-C6 -144°; O1-C2-C8-C9 103°; C2-C8-C9-C10 130°	0.00
2	O1-C2-C3-C4 -4°; C3-C4-C5-C6 146°; O1-C2-C8-C9 -115°; C2-C8-C9-C10 66°	0.05
3	O1-C2-C3-C4 0°; C3-C4-C5-C6 148°; O1-C2-C8-C9 11°; C2-C8-C9-C10 116°	0.90
4	O1-C2-C3-C4 177°; C3-C4-C5-C6 -31°; O1-C2-C8-C9 -101°; C2-C8-C9-C10 51°	1.66
5	O1-C2-C3-C4 1°; C3-C4-C5-C6 42°; O1-C2-C8-C9 -112°; C2-C8-C9-C10 -118°	1.69

### O=C(/C=C\C1CC1)Cc1ccc(F)cc1

conformer	shape	energy above the lowest (kcal/mol)
1	O1-C2-C3-C4 -4°; C3-C4-C5-C6 147°; O1-C2-C8-C9 -108°; C2-C8-C9-C10 64°	0.00
2	O1-C2-C3-C4 -3°; C3-C4-C5-C6 144°; O1-C2-C8-C9 -112°; C2-C8-C9-C10 -117°	0.00
3	O1-C2-C3-C4 1°; C3-C4-C5-C6 146°; O1-C2-C8-C9 108°; C2-C8-C9-C10 112°	0.01

### N#CCCC=[N+]=[N-]

conformer	shape	energy above the lowest (kcal/mol)
1	C2-C3-C4-C5 60°; C3-C4-C5-N6 102°	0.00
2	C2-C3-C4-C5 179°; C3-C4-C5-N6 95°	0.29
3	C2-C3-C4-C5 62°; C3-C4-C5-N6 -101°	0.41
4	C2-C3-C4-C5 180°; C3-C4-C5-N6 1°	1.30

### N#CC(=O)/C=C/[C@@H](O)C=O

conformer	shape	energy above the lowest (kcal/mol)
1	C2-C3-C5-C6 -1°; C5-C6-C7-O8 -4°; C6-C7-O8-H14 126°; C6-C7-C9-O10 -126°; hydrogen bond O8-H···O10 2.04 Å	0.00
2	C2-C3-C5-C6 1°; C5-C6-C7-O8 140°; C6-C7-O8-H14 123°; C6-C7-C9-O10 -122°; hydrogen bond O8-H···O10 2.04 Å	1.40
3	C2-C3-C5-C6 179°; C5-C6-C7-O8 -3°; C6-C7-O8-H14 127°; C6-C7-C9-O10 -127°; hydrogen bond O8-H···O10 2.04 Å	1.63
4	C2-C3-C5-C6 178°; C5-C6-C7-O8 139°; C6-C7-O8-H14 123°; C6-C7-C9-O10 -123°; hydrogen bond O8-H···O10 2.04 Å	3.10
5	C2-C3-C5-C6 0°; C5-C6-C7-O8 -124°; C6-C7-O8-H14 118°; C6-C7-C9-O10 -119°; hydrogen bond O8-H···O10 2.05 Å	3.51

### N#CC(=O)/C=C\[C@@H](O)C=O

conformer	shape	energy above the lowest (kcal/mol)
1	C2-C3-C5-C6 -163°; C5-C6-C7-O8 156°; C6-C7-O8-H14 124°; C6-C7-C9-O10 -122°; hydrogen bond O8-H···O10 2.02 Å	0.00
2	C2-C3-C5-C6 170°; C5-C6-C7-O8 64°; C6-C7-O8-H14 -75°; C6-C7-C9-O10 26°; hydrogen bond O8-H···O4 1.96 Å	2.28
3	C2-C3-C5-C6 7°; C5-C6-C7-O8 155°; C6-C7-O8-H14 124°; C6-C7-C9-O10 -121°; hydrogen bond O8-H···O10 2.02 Å	2.36
4	C2-C3-C5-C6 -167°; C5-C6-C7-O8 -66°; C6-C7-O8-H14 68°; C6-C7-C9-O10 24°; hydrogen bond O8-H···O4 1.97 Å	3.73
5	C2-C3-C5-C6 155°; C5-C6-C7-O8 -38°; C6-C7-O8-H14 113°; C6-C7-C9-O10 -128°; hydrogen bond O8-H···O10 2.09 Å	5.03

### CC(C)[C@@]1(Nc2ccncc2CN)CCNS1

conformer	shape	energy above the lowest (kcal/mol)
1	C1-C2-C4-N5 -176°; C2-C4-N5-C6 63°; C4-N5-C6-C7 13°; C10-C11-C12-N13 -123°; C11-C12-N13-H31 -178°; hydrogen bond N5-H···N13 2.09 Å	0.00
2	C1-C2-C4-N5 60°; C2-C4-N5-C6 75°; C4-N5-C6-C7 -7°; C10-C11-C12-N13 122°; C11-C12-N13-H31 179°; hydrogen bond N5-H···N13 2.10 Å	0.67
3	C1-C2-C4-N5 -179°; C2-C4-N5-C6 58°; C4-N5-C6-C7 10°; C10-C11-C12-N13 -124°; C11-C12-N13-H31 64°; hydrogen bond N5-H···N13 2.08 Å	1.16
4	C1-C2-C4-N5 -172°; C2-C4-N5-C6 84°; C4-N5-C6-C7 -24°; C10-C11-C12-N13 121°; C11-C12-N13-H31 -63°; hydrogen bond N5-H···N13 2.15 Å	2.09
5	C1-C2-C4-N5 -52°; C2-C4-N5-C6 93°; C4-N5-C6-C7 -12°; C10-C11-C12-N13 123°; C11-C12-N13-H31 -65°; hydrogen bond N5-H···N13 2.08 Å	3.75